Reaction enthalpies from bond strengths (calculated, isolated molecules, 298.15 K, bond dissociation enthalpies in kJ/mol, from a machine-learned potential, ±2 kJ/mol):

CCC(=O)C=O + O → CO + CC(=O)C=O
Broken: C-C in CCC(=O)C=O 348.7, O-H in O 496.4
Formed: C-O in CO 384.1, C-H in CC(=O)C=O 398.2
ΔH = 845.1 - 782.3 = 62.8 kJ/mol

O=C(O)C(=O)C1CC1 + CCl → COC(=O)C(=O)C1CC1 + Cl
Broken: O-H in O=C(O)C(=O)C1CC1 474.2, C-Cl in CCl 349.7
Formed: O-C in COC(=O)C(=O)C1CC1 372.1, H-Cl in Cl 431.1
ΔH = 823.9 - 803.2 = 20.7 kJ/mol